## Conformers, calculated (gas phase, atoms numbered as in the SMILES, hydrogens last, ±0.004 eV)

### O=C(O/C=N/[C@H]1Cc2ccccc21)[C@H]1CC[C@H]2C[C@H]21

{"conformer": "1", "shape": "O1-C2-O3-C4 -4°; C2-O3-C4-N5 175°; C4-N5-C6-C7 -110°; O1-C2-C14-C15 -20°", "relative_energy_ev": 0.000}
{"conformer": "2", "shape": "O1-C2-O3-C4 1°; C2-O3-C4-N5 -176°; C4-N5-C6-C7 135°; O1-C2-C14-C15 -18°", "relative_energy_ev": 0.030}
{"conformer": "3", "shape": "O1-C2-O3-C4 -1°; C2-O3-C4-N5 172°; C4-N5-C6-C7 -112°; O1-C2-C14-C15 -116°", "relative_energy_ev": 0.048}
{"conformer": "4", "shape": "O1-C2-O3-C4 3°; C2-O3-C4-N5 -179°; C4-N5-C6-C7 134°; O1-C2-C14-C15 136°", "relative_energy_ev": 0.060}
{"conformer": "5", "shape": "O1-C2-O3-C4 0°; C2-O3-C4-N5 -179°; C4-N5-C6-C7 136°; O1-C2-C14-C15 -107°", "relative_energy_ev": 0.076}

### O=C(O/C=N/[C@H]1Cc2ccccc21)[C@H]1CC[C@@H]2C[C@@H]21

{"conformer": "1", "shape": "O1-C2-O3-C4 -5°; C2-O3-C4-N5 168°; C4-N5-C6-C7 -114°; O1-C2-C14-C15 -110°", "relative_energy_ev": 0.000}
{"conformer": "2", "shape": "O1-C2-O3-C4 -1°; C2-O3-C4-N5 180°; C4-N5-C6-C7 133°; O1-C2-C14-C15 -6°", "relative_energy_ev": 0.015}
{"conformer": "3", "shape": "O1-C2-O3-C4 0°; C2-O3-C4-N5 179°; C4-N5-C6-C7 135°; O1-C2-C14-C15 -99°", "relative_energy_ev": 0.027}

### O=C(O/C=N/[C@H]1Cc2ccccc21)[C@@H]1CC[C@H]2C[C@H]21

{"conformer": "1", "shape": "O1-C2-O3-C4 1°; C2-O3-C4-N5 176°; C4-N5-C6-C7 -111°; O1-C2-C14-C15 6°", "relative_energy_ev": 0.000}
{"conformer": "2", "shape": "O1-C2-O3-C4 -1°; C2-O3-C4-N5 -178°; C4-N5-C6-C7 -110°; O1-C2-C14-C15 103°", "relative_energy_ev": 0.012}
{"conformer": "3", "shape": "O1-C2-O3-C4 1°; C2-O3-C4-N5 -179°; C4-N5-C6-C7 136°; O1-C2-C14-C15 7°", "relative_energy_ev": 0.029}
{"conformer": "4", "shape": "O1-C2-O3-C4 0°; C2-O3-C4-N5 -176°; C4-N5-C6-C7 137°; O1-C2-C14-C15 102°", "relative_energy_ev": 0.040}
{"conformer": "5", "shape": "O1-C2-O3-C4 2°; C2-O3-C4-N5 -168°; C4-N5-C6-C7 139°; O1-C2-C14-C15 110°", "relative_energy_ev": 0.045}